Computed geometry and vibrations (isolated molecules, Å, at the energy minimum)

c1csc(CCCc2ccncc2)c1, C12H13NS:

Vibrational wavenumbers, cm⁻¹: 22, 32, 60, 73, 96, 197, 220, 296, 340, 365, 387, 425, 496, 504, 559, 578, 619, 660, 678, 708, 752, 760, 775, 806, 838, 855, 866, 887, 893, 915, 980, 984, 1004, 1009, 1022, 1059, 1085, 1092, 1096, 1109, 1142, 1183, 1215, 1237, 1247, 1269, 1273, 1304, 1347, 1367, 1381, 1390, 1402, 1446, 1485, 1486, 1491, 1495, 1532, 1581, 1609, 1649, 3034, 3040, 3045, 3076, 3088, 3094, 3168, 3169, 3186, 3191, 3205, 3223, 3255
Zero-point energy: 139.3 kcal/mol
Entropy at 298.15 K (vibrations below 60 cm^-1 counted as 60): 466.6 J/(mol K)
Rotational constants (GHz): 1.363, 0.352, 0.304

27
C12H13NS
H 1.962 -1.124 -3.709
H 0.092 -3.666 0.987
H 1.162 -1.529 0.337
H -1.353 2.092 1.101
C -0.488 1.874 0.471
N -1.256 -2.827 2.289
H -0.128 -1.195 -2.102
H -1.541 0.449 3.010
C -0.099 -0.344 1.614
H -2.495 -1.766 3.540
C 2.093 0.988 -3.302
H -0.003 2.829 0.258
C -0.250 -2.733 1.417
H 1.385 0.821 0.627
H -1.524 0.328 -0.625
S 1.220 2.121 -2.356
C 0.352 -1.534 1.053
C 0.122 0.917 -1.794
C 0.436 -0.302 -2.327
C 0.495 0.984 1.236
H 0.812 1.508 2.140
C -0.981 1.251 -0.837
H 2.941 1.308 -3.883
C 1.565 -0.264 -3.194
C -1.683 -1.681 2.829
C -1.146 -0.436 2.529
H -1.690 1.934 -1.309

Br[C@H](CCC1CCC1)c1ccco1, C11H15BrO:

Vibrational wavenumbers, cm⁻¹: 30, 41, 53, 73, 93, 123, 165, 210, 217, 230, 295, 381, 430, 495, 608, 614, 647, 684, 728, 753, 777, 794, 800, 827, 882, 900, 908, 937, 940, 949, 972, 993, 1020, 1032, 1052, 1096, 1106, 1134, 1140, 1180, 1189, 1204, 1212, 1241, 1258, 1262, 1264, 1274, 1282, 1293, 1308, 1329, 1364, 1376, 1408, 1427, 1482, 1487, 1491, 1501, 1518, 1543, 1637, 3014, 3034, 3048, 3053, 3054, 3060, 3068, 3103, 3112, 3114, 3126, 3131, 3258, 3269, 3292
Zero-point energy: 149.2 kcal/mol
Entropy at 298.15 K (vibrations below 60 cm^-1 counted as 60): 488.5 J/(mol K)
Rotational constants (GHz): 0.757, 0.327, 0.254

28
C11H15BrO
C -0.244 -1.875 -1.392
Br 0.591 -2.640 -3.013
H -0.898 -3.912 0.703
C -0.189 -0.360 -1.482
C 0.409 -2.427 -0.193
H -1.256 2.175 -1.317
H -1.218 2.106 1.734
C 2.029 -2.567 1.265
C -0.133 3.613 0.578
C 0.025 -3.360 0.717
H 2.990 -2.282 1.651
H -1.958 -0.001 -0.300
C -0.907 0.305 -0.312
H 0.857 -0.048 -1.503
H -1.267 -2.239 -1.431
C -1.326 2.658 0.800
O 1.634 -1.930 0.131
H 1.187 1.869 0.486
C -0.810 1.813 -0.387
C 1.087 -3.450 1.672
H 0.362 4.023 1.455
H 1.140 -4.086 2.538
C 0.575 2.473 -0.186
H -0.468 -0.032 0.631
H 1.159 2.728 -1.068
H -2.332 3.066 0.740
H -0.401 4.429 -0.092
H -0.640 -0.048 -2.425

Br[C@H](CC[C@H]1CO1)[C@H]1CO1, C7H11BrO2:

Vibrational wavenumbers, cm⁻¹: 34, 68, 70, 102, 171, 187, 230, 274, 343, 369, 401, 481, 583, 644, 768, 812, 846, 870, 889, 932, 957, 980, 1015, 1066, 1093, 1103, 1114, 1147, 1162, 1165, 1177, 1186, 1208, 1252, 1278, 1293, 1302, 1344, 1361, 1419, 1446, 1460, 1479, 1490, 1535, 1538, 3033, 3042, 3087, 3093, 3113, 3122, 3124, 3126, 3150, 3209, 3219
Zero-point energy: 108.6 kcal/mol
Entropy at 298.15 K (vibrations below 60 cm^-1 counted as 60): 436.6 J/(mol K)
Rotational constants (GHz): 1.128, 0.661, 0.478

21
C7H11BrO2
H -3.621 -0.373 -0.964
O -1.900 0.759 -1.480
O 2.846 0.723 -0.122
H -1.830 -0.759 0.688
Br -0.526 1.393 2.166
C -1.097 -1.112 -0.039
H 1.970 2.359 0.896
C 0.306 -0.687 0.380
C 0.460 0.809 0.574
C 1.874 1.288 0.760
H 2.726 -0.589 1.548
C -2.862 -0.269 -1.729
H 3.779 0.895 1.784
H -0.010 1.360 -0.236
H -1.145 -2.204 -0.049
C -1.481 -0.611 -1.400
H 0.579 -1.200 1.302
C 2.938 0.437 1.281
H -0.828 -0.903 -2.217
H -3.204 -0.333 -2.753
H 1.026 -0.984 -0.388

Br[C@H](CC[C@H]1CO1)[C@@H]1CO1, C7H11BrO2:

Vibrational wavenumbers, cm⁻¹: 36, 67, 75, 94, 159, 175, 233, 303, 312, 380, 398, 455, 530, 654, 770, 825, 849, 870, 897, 929, 956, 968, 1033, 1092, 1093, 1108, 1125, 1148, 1162, 1163, 1176, 1190, 1202, 1248, 1260, 1286, 1293, 1332, 1361, 1401, 1460, 1463, 1479, 1485, 1534, 1536, 3025, 3044, 3080, 3094, 3113, 3117, 3122, 3130, 3143, 3209, 3216
Zero-point energy: 108.4 kcal/mol
Entropy at 298.15 K (vibrations below 60 cm^-1 counted as 60): 438.3 J/(mol K)
Rotational constants (GHz): 1.090, 0.666, 0.494

21
C7H11BrO2
H -1.824 -0.155 -1.223
H -1.768 -0.256 1.322
H 0.148 2.048 3.554
C -0.987 0.221 -0.633
O 0.637 0.571 2.107
H -0.591 1.098 -1.154
O 1.530 -0.013 -2.478
C 2.082 -1.312 -2.221
C -0.409 1.365 1.530
C 0.123 -0.815 -0.636
Br -0.540 -2.536 0.024
H 0.925 -0.545 0.045
C 0.665 -1.051 -2.011
H -2.335 1.275 0.662
H -0.959 0.581 3.509
C -0.280 1.238 2.979
C -1.462 0.626 0.758
H 2.736 -1.365 -1.359
H -0.050 -1.406 -2.746
H -0.043 2.280 1.073
H 2.402 -1.852 -3.102

Br[C@H](CCOc1ccccc1)c1cccs1, C13H13BrOS:

Vibrational wavenumbers, cm⁻¹: 14, 29, 35, 43, 76, 110, 137, 160, 204, 242, 268, 275, 393, 419, 432, 459, 515, 519, 576, 588, 612, 622, 655, 702, 712, 734, 761, 765, 810, 831, 848, 870, 895, 902, 917, 947, 978, 997, 1015, 1045, 1054, 1072, 1092, 1102, 1107, 1117, 1171, 1187, 1195, 1210, 1231, 1272, 1279, 1289, 1331, 1348, 1359, 1376, 1409, 1423, 1477, 1482, 1492, 1518, 1536, 1577, 1638, 1653, 3017, 3056, 3068, 3113, 3137, 3184, 3191, 3204, 3210, 3212, 3222, 3227, 3256
Zero-point energy: 143.3 kcal/mol
Entropy at 298.15 K (vibrations below 60 cm^-1 counted as 60): 524.7 J/(mol K)
Rotational constants (GHz): 0.590, 0.191, 0.162

29
C13H13BrOS
H 3.849 2.576 -2.051
H -0.347 3.063 1.150
C -0.377 0.932 1.200
C 2.148 1.340 -2.695
C -0.273 -4.078 1.363
C -1.669 -2.366 0.395
Br -1.738 4.075 -1.303
C 0.550 -3.095 1.890
C 2.808 2.306 -1.994
C 0.769 1.278 -2.357
C -0.942 2.253 0.725
H 0.655 0.811 0.860
C -0.833 -1.382 0.926
H -1.597 1.609 -1.225
S 1.764 3.146 -0.926
H -1.965 2.368 1.083
C 0.410 2.197 -1.409
C -0.931 2.350 -0.794
H 1.417 -3.370 2.474
H -2.041 -4.459 0.201
O -1.191 -0.095 0.655
H -0.055 -5.122 1.533
H 0.065 0.580 -2.785
H 2.624 0.701 -3.423
H -0.395 0.884 2.292
H -2.531 -2.058 -0.181
H 0.935 -0.998 2.101
C 0.279 -1.743 1.679
C -1.387 -3.703 0.614

Br[C@H](CCc1ccccc1)Oc1ccccc1, C15H15BrO:

Vibrational wavenumbers, cm⁻¹: 18, 34, 39, 51, 69, 118, 135, 178, 216, 227, 297, 354, 364, 406, 412, 420, 470, 501, 516, 571, 614, 622, 628, 682, 702, 714, 763, 764, 775, 825, 834, 862, 867, 906, 935, 974, 979, 989, 994, 999, 1007, 1018, 1019, 1047, 1050, 1074, 1103, 1112, 1143, 1171, 1172, 1193, 1199, 1199, 1214, 1235, 1262, 1290, 1328, 1331, 1353, 1360, 1368, 1372, 1418, 1478, 1487, 1493, 1497, 1532, 1533, 1632, 1641, 1650, 1654, 3053, 3062, 3101, 3107, 3121, 3165, 3170, 3185, 3186, 3193, 3195, 3204, 3207, 3212, 3221
Zero-point energy: 164.2 kcal/mol
Entropy at 298.15 K (vibrations below 60 cm^-1 counted as 60): 525.3 J/(mol K)
Rotational constants (GHz): 0.395, 0.298, 0.203

32
C15H15BrO
C -3.375 0.589 1.863
H 2.830 -1.881 -0.589
H -4.213 1.151 2.252
H 0.301 0.391 3.583
H 2.042 1.617 2.308
C -2.112 0.758 2.417
H 0.986 -0.603 2.304
H -1.971 1.453 3.235
C 1.105 1.447 0.406
H 0.351 0.265 -4.277
H 0.122 1.446 -0.058
Br 1.953 3.107 -0.266
C 0.358 0.266 2.501
C 1.032 1.513 1.913
O 1.839 0.334 0.047
C 0.890 -0.218 -3.474
H 1.397 -1.947 -4.638
C 0.989 0.430 -2.244
H -4.546 -0.439 0.384
H 2.649 -3.024 -2.786
H -0.381 -1.431 0.507
C 1.687 -0.190 -1.215
C 2.289 -1.431 -1.409
C -3.563 -0.307 0.815
C -1.019 0.035 1.938
C 1.479 -1.457 -3.679
C -2.482 -1.033 0.330
C 2.182 -2.060 -2.639
C -1.220 -0.864 0.890
H -2.619 -1.733 -0.483
H 0.472 2.409 2.181
H 0.549 1.407 -2.116